**Electron affinities of radicals (computed, isolated molecules, 298.15 K, ±0.03 eV)**

radical	anion	electron affinity (eV)
O=C([CH]Cl)C(=O)CC(F)F	O=C([CH-]Cl)C(=O)CC(F)F	2.910
O=C([CH]C(F)F)C(=O)CCl	O=C([CH-]C(F)F)C(=O)CCl	3.359
O=C([CH]Cl)C(=O)Cc1ccncc1	O=C([CH-]Cl)C(=O)Cc1ccncc1	2.875
O=C([CH]c1ccncc1)C(=O)CCl	O=C([CH-]c1ccncc1)C(=O)CCl	3.177
O=C([CH]F)C(=O)CCc1ccccc1	O=C([CH-]F)C(=O)CCc1ccccc1	2.511
O=C([CH]Cc1ccccc1)C(=O)CF	O=C([CH-]Cc1ccccc1)C(=O)CF	2.699
O=C([CH]Oc1ccccc1)C(=O)COC(F)(F)F	O=C([CH-]Oc1ccccc1)C(=O)COC(F)(F)F	2.713
O=C([CH]OC(F)(F)F)C(=O)COc1ccccc1	O=C([CH-]OC(F)(F)F)C(=O)COc1ccccc1	2.941
O=C([CH]Oc1ccccc1)C(=O)Cc1cccs1	O=C([CH-]Oc1ccccc1)C(=O)Cc1cccs1	2.556
O=C([CH]c1cccs1)C(=O)COc1ccccc1	O=C([CH-]c1cccs1)C(=O)COc1ccccc1	2.618
O=C([CH]S)C(=O)Cc1ccc(F)cc1	O=C([CH-]S)C(=O)Cc1ccc(F)cc1	2.493
O=C(C[S])C(=O)Cc1ccc(F)cc1	O=C(C[S-])C(=O)Cc1ccc(F)cc1	2.999
O=C([CH]c1ccc(F)cc1)C(=O)CS	O=C([CH-]c1ccc(F)cc1)C(=O)CS	2.817
O=C([CH][SiH3])C(=O)Cc1ccc([N+](=O)[O-])cc1	O=C([CH-][SiH3])C(=O)Cc1ccc([N+](=O)[O-])cc1	3.234
O=C([CH]c1ccc(Cl)cc1)C(=O)CC1CC1	O=C([CH-]c1ccc(Cl)cc1)C(=O)CC1CC1	2.714
O=C([CH]C1CC1)C(=O)Cc1ccc(Cl)cc1	O=C([CH-]C1CC1)C(=O)Cc1ccc(Cl)cc1	2.388
O=C([CH]c1ccc(Cl)cc1)C(=O)Cc1cccs1	O=C([CH-]c1ccc(Cl)cc1)C(=O)Cc1cccs1	2.836
O=C([CH]c1cccs1)C(=O)Cc1ccc(Cl)cc1	O=C([CH-]c1cccs1)C(=O)Cc1ccc(Cl)cc1	2.711
O=C([CH]c1ccc(F)cc1)C(=O)Cc1ccco1	O=C([CH-]c1ccc(F)cc1)C(=O)Cc1ccco1	2.754
O=C([CH]c1ccco1)C(=O)Cc1ccc(F)cc1	O=C([CH-]c1ccco1)C(=O)Cc1ccc(F)cc1	2.543
O=C([CH]c1cccs1)C(=O)CC(F)F	O=C([CH-]c1cccs1)C(=O)CC(F)F	2.655
O=C([CH]C(F)F)C(=O)Cc1cccs1	O=C([CH-]C(F)F)C(=O)Cc1cccs1	3.210
O=C([CH]c1cccs1)C(=O)CC1CO1	O=C([CH-]c1cccs1)C(=O)CC1CO1	2.563
O=C([CH]C1CO1)C(=O)Cc1cccs1	O=C([CH-]C1CO1)C(=O)Cc1cccs1	2.713